## Reaction thermochemistry (calculated, isolated molecules, 298.15 K, from a machine-learned potential, ±0.8 kcal/mol)

reaction	type	reaction enthalpy (kcal/mol)
Nc1ccc(C=CC(O)Oc2ccccc2)cc1 + C -> CC=Cc1ccc(N)cc1 + OCOc1ccccc1	exchange of groups with methane	6.7
Nc1ccc(C=CC(O)Oc2ccccc2)cc1 + BrBr -> Nc1ccc(C(Br)C(Br)C(O)Oc2ccccc2)cc1	addition of bromine to the C=C bond	-28.0
Nc1ccc(C=CC(O)Oc2ccccc2)cc1 + Br -> Nc1ccc(C(Br)CC(O)Oc2ccccc2)cc1	addition of hydrogen bromide to the C=C bond	-16.7
Nc1ccc(C=CC(O)Oc2ccccc2)cc1 + Cl -> Nc1ccc(CC(Cl)C(O)Oc2ccccc2)cc1	addition of hydrogen chloride to the C=C bond	-15.8
Nc1ccc(C=CC(O)Oc2ccccc2)cc1 + ClCl -> Nc1ccc(C=CC(O)(Cl)Oc2ccccc2)cc1 + Cl	chlorination of a saturated carbon	-31.4
Nc1ccc(C=CC(O)Oc2ccccc2)cc1 + C=CC=C -> Nc1ccc(C2CC=CCC2C(O)Oc2ccccc2)cc1	Diels-Alder reaction with 1,3-butadiene	-38.3
Nc1ccc(C=CC(O)Oc2ccccc2)cc1 + ClCl -> Nc1ccc(C=CC(O)Oc2ccccc2)cc1Cl + Cl	chlorination of the aromatic ring	-30.4
Nc1ccc(C=CC(O)Oc2ccccc2)cc1 + ClCl -> Nc1ccc(C=CC(O)Oc2cccc(Cl)c2)cc1 + Cl	chlorination of the aromatic ring	-29.6
O=C(O)C(O)C=CC(F)F + CO -> COC(=O)C(O)C=CC(F)F + O	esterification with methanol	-5.8
O=C(O)C(O)C=CC(F)F + ClCl -> O=C(O)C(O)C=CC(F)(F)Cl + Cl	chlorination of a saturated carbon	-29.9
O=C(O)C(O)C=CC(F)F + C=CC=C -> O=C(O)C(O)C1CC=CCC1C(F)F	Diels-Alder reaction with 1,3-butadiene	-43.1
O=C(O)C(O)C=CC(F)F + BrBr -> O=C(O)C(O)C(Br)C(Br)C(F)F	addition of bromine to the C=C bond	-24.6
O=C(O)C(O)C=CC(F)F -> O=C(O)C(=O)C=CC(F)F + [H][H]	loss of hydrogen from the alcohol	20.0
O=C(O)C(O)C=CC(F)F + O -> O=C(O)C(O)CC(O)C(F)F	addition of water to the C=C bond	-13.8
O=C(O)C(O)C=CC(F)F + [H][H] -> O=C(O)C(O)CCC(F)F	hydrogenation of the C=C bond	-32.4
O=C(O)C(O)C=CC(F)F + Br -> O=C(O)C(O)CC(Br)C(F)F	addition of hydrogen bromide to the C=C bond	-18.3
O=C(O)C(O)C=CCc1ccccc1 + ClCl -> O=C(O)C(O)(Cl)C=CCc1ccccc1 + Cl	chlorination of a saturated carbon	-30.8
O=C(O)C(O)C=CCc1ccccc1 + C=CC=C -> O=C(O)C(O)C1CC=CCC1Cc1ccccc1	Diels-Alder reaction with 1,3-butadiene	-38.1
O=C(O)C(O)C=CCc1ccccc1 + C -> CC(=O)O + OCC=CCc1ccccc1	exchange of groups with methane	5.0
O=C(O)C(O)C=CCc1ccccc1 -> OCC=CCc1ccccc1 + O=C=O	loss of carbon dioxide	-4.1
O=C(O)C(O)C=CCc1ccccc1 + Cl -> O=C(O)C(O)CC(Cl)Cc1ccccc1	addition of hydrogen chloride to the C=C bond	-15.9
O=C(O)C(O)C=CCc1ccccc1 + O[N+](=O)[O-] -> O=C(O)C(O)C=CCc1ccc([N+](=O)[O-])cc1 + O	nitration of the aromatic ring with nitric acid	-30.3
O=C(O)C(O)C=CCc1ccccc1 + ClCl -> O=C(O)C(O)C=CC(Cl)c1ccccc1 + Cl	chlorination of a saturated carbon	-28.4
O=C(O)C(O)C=CCc1ccccc1 + [H][H] -> O=C(O)C(O)CCCc1ccccc1	hydrogenation of the C=C bond	-29.6